# Electron affinities of radicals, computed (isolated molecules, 298.15 K, ±0.5 kcal/mol)

| radical | anion | electron affinity (kcal/mol) |
| --- | --- | --- |
| [CH2]S(=O)C=C(O)C[SiH3] | [CH2-]S(=O)C=C(O)C[SiH3] | 52.5 |
| CS(=O)C=C([O])C[SiH3] | CS(=O)C=C([O-])C[SiH3] | 66.9 |
| [C]#CC1CCN(C(C)(C)C)CC1 | [C-]#CC1CCN(C(C)(C)C)CC1 | 67.0 |